Vibrations, calculated (isolated molecules, harmonic)

CC[SiH2]OCC=O, C4H10O2Si

Vibrational wavenumbers, cm⁻¹: 50, 67, 89, 132, 172, 198, 229, 273, 327, 522, 676, 708, 721, 763, 790, 810, 892, 910, 979, 988, 1000, 1037, 1107, 1227, 1264, 1272, 1292, 1394, 1402, 1417, 1464, 1475, 1511, 1517, 1794, 2222, 2231, 2935, 2983, 3033, 3042, 3056, 3094, 3109, 3113
Zero-point energy: 355 kJ/mol
Entropy at 298.15 K (vibrations below 60 cm^-1 counted as 60): 403.4 J/(mol K)
Rotational constants (GHz): 3.960, 1.286, 1.052

C=CC[C@H](/C=C/CCO)OC=C, C10H16O2

Vibrational wavenumbers, cm⁻¹: 40, 51, 68, 71, 107, 117, 135, 200, 208, 248, 258, 294, 347, 398, 420, 430, 476, 513, 552, 606, 715, 728, 823, 832, 865, 887, 894, 922, 940, 970, 995, 998, 998, 1012, 1028, 1061, 1092, 1106, 1143, 1187, 1208, 1223, 1235, 1261, 1291, 1317, 1326, 1329, 1350, 1359, 1372, 1387, 1405, 1428, 1448, 1458, 1480, 1481, 1518, 1674, 1694, 1724, 2998, 3027, 3041, 3042, 3093, 3096, 3106, 3117, 3141, 3159, 3169, 3182, 3201, 3235, 3278, 3775
Zero-point energy: 636 kJ/mol
Entropy at 298.15 K (vibrations below 60 cm^-1 counted as 60): 491.7 J/(mol K)
Rotational constants (GHz): 1.161, 0.571, 0.429

C=CC[C@H](/C=C\CCO)OC=C, C10H16O2

Vibrational wavenumbers, cm⁻¹: 45, 64, 66, 90, 99, 130, 159, 172, 211, 235, 291, 334, 356, 407, 415, 430, 454, 544, 593, 666, 707, 731, 755, 825, 831, 870, 918, 937, 941, 954, 991, 994, 1002, 1019, 1020, 1052, 1097, 1103, 1122, 1168, 1211, 1227, 1238, 1251, 1292, 1306, 1329, 1350, 1353, 1378, 1384, 1398, 1430, 1441, 1449, 1461, 1478, 1490, 1522, 1675, 1697, 1711, 2995, 3014, 3029, 3042, 3099, 3100, 3120, 3134, 3139, 3148, 3160, 3178, 3212, 3237, 3272, 3782
Zero-point energy: 637 kJ/mol
Entropy at 298.15 K (vibrations below 60 cm^-1 counted as 60): 485.7 J/(mol K)
Rotational constants (GHz): 1.279, 0.627, 0.485

CSCO[C@H]1CCc2nccc(C)c2[C@H]1S(N)(=O)=O, C12H18N2O3S2

Vibrational wavenumbers, cm⁻¹: 32, 37, 54, 68, 90, 108, 119, 150, 156, 161, 184, 188, 202, 219, 237, 252, 292, 308, 324, 345, 382, 413, 440, 457, 493, 496, 526, 532, 543, 571, 619, 647, 668, 701, 730, 745, 751, 786, 842, 858, 878, 887, 902, 922, 966, 987, 990, 998, 1031, 1038, 1061, 1064, 1076, 1095, 1109, 1126, 1156, 1181, 1194, 1218, 1245, 1257, 1274, 1290, 1295, 1305, 1316, 1333, 1340, 1363, 1368, 1387, 1402, 1414, 1419, 1446, 1471, 1476, 1480, 1494, 1502, 1504, 1508, 1513, 1588, 1615, 1635, 3000, 3025, 3041, 3048, 3063, 3071, 3106, 3106, 3112, 3120, 3130, 3137, 3141, 3155, 3169, 3193, 3528, 3641
Zero-point energy: 787 kJ/mol
Entropy at 298.15 K (vibrations below 60 cm^-1 counted as 60): 593.2 J/(mol K)
Rotational constants (GHz): 0.460, 0.256, 0.248

C[P@](CC(C)(C)C)/C(Cc1nnon1)=N\OC(N)=O, C10H18N5O3P

Vibrational wavenumbers, cm⁻¹: 18, 30, 38, 44, 49, 56, 74, 94, 124, 154, 160, 180, 193, 221, 236, 246, 266, 284, 293, 301, 304, 316, 330, 349, 359, 393, 401, 460, 494, 526, 546, 591, 615, 660, 692, 695, 712, 714, 736, 767, 775, 807, 843, 899, 917, 925, 939, 940, 949, 953, 955, 962, 987, 1044, 1048, 1049, 1082, 1114, 1148, 1157, 1208, 1210, 1282, 1299, 1316, 1323, 1331, 1352, 1375, 1400, 1406, 1429, 1450, 1454, 1471, 1480, 1482, 1487, 1491, 1492, 1513, 1514, 1523, 1592, 1605, 1636, 1845, 3014, 3022, 3026, 3030, 3034, 3061, 3086, 3098, 3101, 3104, 3107, 3114, 3115, 3116, 3122, 3130, 3625, 3768
Zero-point energy: 771 kJ/mol
Entropy at 298.15 K (vibrations below 60 cm^-1 counted as 60): 636.8 J/(mol K)
Rotational constants (GHz): 0.527, 0.207, 0.163

ClCNc1ccccc1, C7H8ClN

Vibrational wavenumbers, cm⁻¹: 49, 83, 200, 269, 335, 412, 474, 495, 541, 596, 626, 641, 701, 763, 801, 831, 897, 976, 991, 996, 1016, 1051, 1109, 1165, 1173, 1205, 1247, 1278, 1324, 1353, 1367, 1478, 1504, 1535, 1554, 1645, 1658, 3122, 3172, 3188, 3193, 3196, 3210, 3216, 3612
Zero-point energy: 360 kJ/mol
Entropy at 298.15 K (vibrations below 60 cm^-1 counted as 60): 375.2 J/(mol K)
Rotational constants (GHz): 3.225, 0.780, 0.689